Calculated geometry (isolated molecules, Å, at the energy minimum)

32
C16H15Br
H 1.46 -3.36 -1.02
C -1.87 -1.33 2.33
H -3.58 -0.07 2.61
Br 3.21 -1.86 -0.15
H 2.56 0.70 -3.02
H 1.45 -4.19 1.28
C -2.56 -0.13 2.25
C -0.61 1.88 -3.09
H 0.71 1.13 -4.61
H -2.35 -2.20 2.74
C 1.40 -2.62 -0.24
C -0.55 -1.42 1.87
H 1.01 2.31 1.13
C 1.63 1.11 -2.67
C -0.63 0.94 1.27
H -0.09 -3.31 2.81
C 0.06 -0.27 1.37
C 1.46 1.40 -1.31
H 0.76 -1.80 -0.55
C 0.26 1.91 -0.83
C 0.59 1.35 -3.56
C -1.95 1.00 1.72
H 1.10 -0.31 1.06
H 2.28 1.20 -0.62
C 1.01 -3.22 1.06
H -2.49 1.94 1.65
H -1.42 2.07 -3.78
C 0.15 -2.71 1.95
C 0.05 2.14 0.64
C -0.77 2.15 -1.74
H -0.56 3.02 0.80
H -1.72 2.55 -1.38
SMILES: BrC/C=C\c1cccc(Cc2ccccc2)c1

16
C4H9FOSi
H 1.80 0.71 0.89
H -0.17 -0.29 1.89
F -2.13 0.31 1.74
O 0.43 -0.79 1.33
C 1.03 0.09 0.40
H -1.80 -0.98 0.24
C 0.11 1.02 -0.31
H 2.61 -0.16 -1.85
H 0.62 1.81 -0.86
H -1.72 1.80 -0.91
C -1.23 1.02 -0.35
Si 1.92 -1.02 -0.86
H 0.91 -1.85 -1.54
C -2.13 0.05 0.35
H 2.90 -1.87 -0.17
H -3.16 0.15 0.02
SMILES: O[C@@H]([SiH3])/C=C\CF